**Electron affinities of radicals (calculated, isolated molecules, 298.15 K, ±0.02 eV)**

| radical | anion | electron affinity (eV) |
| --- | --- | --- |
| COC(=O)[C]1CC(=O)N(C(C)C)C1 | COC(=O)[C-]1CC(=O)N(C(C)C)C1 | 1.856 |
| COC(=O)C1[CH]C(=O)N(C(C)C)C1 | COC(=O)C1[CH-]C(=O)N(C(C)C)C1 | 1.755 |
| COC(=O)[C]1CC(=O)N(C2CC2)C1 | COC(=O)[C-]1CC(=O)N(C2CC2)C1 | 1.869 |
| COC(=O)C1[CH]C(=O)N(C2CC2)C1 | COC(=O)C1[CH-]C(=O)N(C2CC2)C1 | 1.811 |
| COC(=O)[C]1CC(=O)N(C=O)C1 | COC(=O)[C-]1CC(=O)N(C=O)C1 | 2.197 |
| COC(=O)C1[CH]C(=O)N(C=O)C1 | COC(=O)C1[CH-]C(=O)N(C=O)C1 | 2.521 |
| COC(=O)[C]1CC(=O)N(CN)C1 | COC(=O)[C-]1CC(=O)N(CN)C1 | 1.965 |
| COC(=O)C1[CH]C(=O)N(CN)C1 | COC(=O)C1[CH-]C(=O)N(CN)C1 | 1.931 |